# Computed electron affinities of radicals (isolated molecules, 298.15 K, ±0.4 kcal/mol)

radical,anion,electron affinity (kcal/mol)
CP(C)CC([NH])=N,CP(C)CC(=N)[NH-],51.9